Conformers, calculated (gas phase, atoms numbered as in the SMILES, hydrogens last, machine-learned potential, ±0.4 kJ/mol)

**OB(O)[C@H]1CNCN[C@@](OCCCOc2ccncn2)(B(O)O)C1**

conformer: shape | ΔE (kJ/mol)
1: H25-O1-B2-O3 2°; O1-B2-O3-H26 -5°; O1-B2-C4-C5 25°; N8-C9-O10-C11 36°; C9-O10-C11-C12 70°; hydrogen bond N8-H···O23 2.26 Å | 0.00
2: H25-O1-B2-O3 180°; O1-B2-O3-H26 1°; O1-B2-C4-C5 23°; N8-C9-O10-C11 -176°; C9-O10-C11-C12 -165° | 9.33
3: H25-O1-B2-O3 4°; O1-B2-O3-H26 178°; O1-B2-C4-C5 -154°; N8-C9-O10-C11 62°; C9-O10-C11-C12 -169° | 19.40
4: H25-O1-B2-O3 179°; O1-B2-O3-H26 179°; O1-B2-C4-C5 169°; N8-C9-O10-C11 -4°; C9-O10-C11-C12 86°; hydrogen bond N8-H···O23 2.25 Å | 25.53
5: H25-O1-B2-O3 180°; O1-B2-O3-H26 -178°; O1-B2-C4-C5 -110°; N8-C9-O10-C11 -60°; C9-O10-C11-C12 162° | 27.16

**C1CC[C@H]2CCCN[C@H]2CC1**

1: C3 on C4 axial; C10 on C9 equatorial | 0.00
2: differs in other angles | 4.64
3: differs in other angles | 9.43
4: differs in other angles | 12.32
5: differs in other angles | 16.41

**C#CCCC(=O)OC(=O)C[N+](=O)[O-]**

1: C2-C3-C4-C5 -179°; C3-C4-C5-O6 -3°; C4-C5-O7-C8 162°; C5-O7-C8-O9 160°; O7-C8-C10-N11 -44° | 0.00
2: C2-C3-C4-C5 -179°; C3-C4-C5-O6 2°; C4-C5-O7-C8 -167°; C5-O7-C8-O9 -125°; O7-C8-C10-N11 41° | 1.36
3: C2-C3-C4-C5 52°; C3-C4-C5-O6 -130°; C4-C5-O7-C8 -164°; C5-O7-C8-O9 -155°; O7-C8-C10-N11 157° | 2.28
4: C2-C3-C4-C5 -179°; C3-C4-C5-O6 112°; C4-C5-O7-C8 164°; C5-O7-C8-O9 161°; O7-C8-C10-N11 -45° | 2.55
5: C2-C3-C4-C5 -179°; C3-C4-C5-O6 2°; C4-C5-O7-C8 -173°; C5-O7-C8-O9 -160°; O7-C8-C10-N11 160° | 4.34

**O=C(OCNO)c1cccc2c(F)cc(F)c(O)c12**

1: O1-C2-O3-C4 -4°; C2-O3-C4-N5 -71°; O3-C4-N5-O6 -55°; C4-N5-O6-H23 -126°; O1-C2-C7-C8 141°; hydrogen bond O18-H···O1 1.67 Å | 0.00
2: O1-C2-O3-C4 2°; C2-O3-C4-N5 -74°; O3-C4-N5-O6 -57°; C4-N5-O6-H23 -126°; O1-C2-C7-C8 -148°; hydrogen bond O18-H···O1 1.63 Å | 3.05
3: O1-C2-O3-C4 -4°; C2-O3-C4-N5 -171°; O3-C4-N5-O6 62°; C4-N5-O6-H23 125°; O1-C2-C7-C8 146°; hydrogen bond O18-H···O1 1.64 Å | 5.52
4: O1-C2-O3-C4 -10°; C2-O3-C4-N5 -127°; O3-C4-N5-O6 60°; C4-N5-O6-H23 122°; O1-C2-C7-C8 138°; hydrogen bond O18-H···O1 1.68 Å | 6.85
5: O1-C2-O3-C4 8°; C2-O3-C4-N5 -180°; O3-C4-N5-O6 65°; C4-N5-O6-H23 125°; O1-C2-C7-C8 70° | 17.21

**CS(=O)(=O)C[C@H](N)CC=O**

1: C1-S2-C5-C6 -75°; S2-C5-C6-N7 -81°; C5-C6-N7-H17 59°; C5-C6-C8-C9 -70°; C6-C8-C9-O10 0°; hydrogen bond N7-H···O3 2.23 Å | 0.00
2: C1-S2-C5-C6 170°; S2-C5-C6-N7 -177°; C5-C6-N7-H17 -57°; C5-C6-C8-C9 59°; C6-C8-C9-O10 8° | 1.76
3: C1-S2-C5-C6 168°; S2-C5-C6-N7 -178°; C5-C6-N7-H17 -75°; C5-C6-C8-C9 57°; C6-C8-C9-O10 12° | 2.92
4: C1-S2-C5-C6 177°; S2-C5-C6-N7 -165°; C5-C6-N7-H17 62°; C5-C6-C8-C9 -177°; C6-C8-C9-O10 -2°; hydrogen bond N7-H···O10 2.26 Å | 5.20
5: C1-S2-C5-C6 71°; S2-C5-C6-N7 -163°; C5-C6-N7-H17 60°; C5-C6-C8-C9 -175°; C6-C8-C9-O10 -1° | 5.49

**O=C(O)n1c(Br)nnc1OC(F)(F)F**

1: O1-C2-O3-H15 0°; O1-C2-N4-C5 0°; N8-C9-O10-C11 0°; C9-O10-C11-F12 -180° | 0.00
2: O1-C2-O3-H15 0°; O1-C2-N4-C5 179°; N8-C9-O10-C11 0°; C9-O10-C11-F12 -180° | 2.98
3: O1-C2-O3-H15 -3°; O1-C2-N4-C5 160°; N8-C9-O10-C11 -79°; C9-O10-C11-F12 -46° | 3.77
4: O1-C2-O3-H15 -180°; O1-C2-N4-C5 0°; N8-C9-O10-C11 0°; C9-O10-C11-F12 -180° | 8.87
5: O1-C2-O3-H15 -180°; O1-C2-N4-C5 -179°; N8-C9-O10-C11 1°; C9-O10-C11-F12 180° | 15.60